## Electron affinities of radicals (calculated, isolated molecules, 298.15 K, ±2 kJ/mol)

radical                      anion                         electron affinity (kJ/mol)
CC(=O)OC(CC[NH])C1CCC1       CC(=O)OC(CC[NH-])C1CCC1       94
CC(C)(C)CC=Cc1cccc([NH])c1   CC(C)(C)CC=Cc1cccc([NH-])c1   167
[CH2]C(=O)NCC=CC(=O)CC(C)=O  [CH2-]C(=O)NCC=CC(=O)CC(C)=O  192
[CH2]C(=O)OC(CCN)C1CCC1      [CH2-]C(=O)OC(CCN)C1CCC1      198
[S]c1ccccc1                  [S-]c1ccccc1                  227
[CH2]C(=O)CC(=O)C=CCNC(C)=O  [CH2-]C(=O)CC(=O)C=CCNC(C)=O  261
CC(=O)C(=O)[CH]B(O)O         CC(=O)C(=O)[CH-]B(O)O         272
[O]OC(=O)CC(F)F              O=C(CC(F)F)O[O-]              279
[CH2]C(=O)C(=O)CB(O)O        [CH2-]C(=O)C(=O)CB(O)O        291
O=C([CH]C(F)F)OO             O=C([CH-]C(F)F)OO             297
CC(=O)CC(=O)C=CC[N]C(C)=O    CC(=O)CC(=O)C=CC[N-]C(C)=O    301
CC(=O)[CH]C(=O)C=CCNC(C)=O   CC(=O)[CH-]C(=O)C=CCNC(C)=O   318
CC(=O)C(=O)CB([O])O          CC(=O)C(=O)CB([O-])O          357